**Deprotonation enthalpies, computed (isolated molecules, 298.15 K, from a machine-learned potential, ±0.5 kcal/mol)**

CNC1CCCC1N

| ion formed | atom | deprotonation enthalpy (kcal/mol) |
| --- | --- | --- |
| C[N-]C1CCCC1N | N | 385.6 |
| CNC1CCCC1[NH-] | N | 388.8 |

CC(O)OS(C)(=O)=O

| ion formed | atom | deprotonation enthalpy (kcal/mol) |
| --- | --- | --- |
| [CH2-]S(=O)(=O)OC(C)O | C | 356.8 |

CC(C)(C)C=CS

| ion formed | atom | deprotonation enthalpy (kcal/mol) |
| --- | --- | --- |
| CC(C)(C)C=C[S-] | S | 343.7 |

CC(CN)CCC1CC1

| ion formed | atom | deprotonation enthalpy (kcal/mol) |
| --- | --- | --- |
| CC(C[NH-])CCC1CC1 | N | 394.3 |

COCC(=O)C1CCO1

| ion formed | atom | deprotonation enthalpy (kcal/mol) |
| --- | --- | --- |
| CO[CH-]C(=O)C1CCO1 | C | 359.0 |
| COCC(=O)[C-]1CCO1 | C | 364.9 |